Bonds broken and formed, calculated (gas phase, 298.15 K, bond dissociation enthalpies in kcal/mol, from a machine-learned potential, ±0.6 kcal/mol)

C=Cc1cc2cccc(OC)c2[nH]1 + hydrogen bromide, Br → C=CBr + COc1cccc2cc[nH]c12: ΔH 13.2 kcal/mol
  broken: C-C in C=Cc1cc2cccc(OC)c2[nH]1 125.0, Br-H in hydrogen bromide, Br 87.2
  formed: C-Br in C=CBr 79.8, C-H in COc1cccc2cc[nH]c12 119.2